## Bond strengths (calculated, gas phase, 298.15 K, ±3 kJ/mol)

### Nc1ccc(C(N)CC2CCC2)cc1

| bond | radicals formed | bond dissociation enthalpy (kJ/mol) |
| --- | --- | --- |
| C-H | Nc1[c]cc(C(N)CC2CCC2)cc1 + hydrogen atom ([H]) | 472.6 |
| C-H | Nc1c[c]c(C(N)CC2CCC2)cc1 + hydrogen atom ([H]) | 470.3 |
| C-N | amino radical ([NH2]) + NC(CC1CCC1)c1cc[c]cc1 | 434.7 |
| N-H | [NH]C(CC1CCC1)c1ccc(N)cc1 + hydrogen atom ([H]) | 421.4 |
| C-H | Nc1ccc(C(N)CC2[CH]CC2)cc1 + hydrogen atom ([H]) | 420.5 |
| C-H | Nc1ccc(C(N)CC2C[CH]C2)cc1 + hydrogen atom ([H]) | 418.4 |
| C-H | Nc1ccc(C(N)[CH]C2CCC2)cc1 + hydrogen atom ([H]) | 414.8 |
| C-H | Nc1ccc(C(N)C[C]2CCC2)cc1 + hydrogen atom ([H]) | 413.0 |
| C-C | Nc1cc[c]cc1 + N[CH]CC1CCC1 | 408.1 |
| C-C | [CH2]C(N)c1ccc(N)cc1 + [CH]1CCC1 | 383.0 |
| N-H | [NH]c1ccc(C(N)CC2CCC2)cc1 + hydrogen atom ([H]) | 377.2 |
| C-H | N[C](CC1CCC1)c1ccc(N)cc1 + hydrogen atom ([H]) | 343.2 |
| C-N | Nc1ccc([CH]CC2CCC2)cc1 + amino radical ([NH2]) | 312.5 |
| C-C | N[CH]c1ccc(N)cc1 + [CH2]C1CCC1 | 299.5 |

### Nc1ccc(CC(N)c2ccccc2)cc1

| bond | radicals formed | bond dissociation enthalpy (kJ/mol) |
| --- | --- | --- |
| C-H | Nc1[c]cc(CC(N)c2ccccc2)cc1 + hydrogen atom ([H]) | 473.0 |
| C-H | Nc1ccc(CC(N)c2cc[c]cc2)cc1 + hydrogen atom ([H]) | 471.5 |
| C-H | Nc1ccc(CC(N)c2[c]cccc2)cc1 + hydrogen atom ([H]) | 470.3 |
| C-H | Nc1ccc(CC(N)c2c[c]ccc2)cc1 + hydrogen atom ([H]) | 469.6 |
| C-H | Nc1c[c]c(CC(N)c2ccccc2)cc1 + hydrogen atom ([H]) | 469.4 |
| C-C | Nc1cc[c]cc1 + [CH2]C(N)c1ccccc1 | 441.9 |
| C-N | amino radical ([NH2]) + NC(Cc1cc[c]cc1)c1ccccc1 | 434.9 |
| N-H | [NH]C(Cc1ccc(N)cc1)c1ccccc1 + hydrogen atom ([H]) | 423.4 |
| C-C | N[CH]Cc1ccc(N)cc1 + phenyl radical ([c]1ccccc1) | 404.0 |
| N-H | [NH]c1ccc(CC(N)c2ccccc2)cc1 + hydrogen atom ([H]) | 377.1 |
| C-H | Nc1ccc([CH]C(N)c2ccccc2)cc1 + hydrogen atom ([H]) | 376.0 |
| C-H | N[C](Cc1ccc(N)cc1)c1ccccc1 + hydrogen atom ([H]) | 342.4 |
| C-N | Nc1ccc(C[CH]c2ccccc2)cc1 + amino radical ([NH2]) | 319.7 |
| C-C | [CH2]c1ccc(N)cc1 + N[CH]c1ccccc1 | 250.0 |

### Nc1ccc(CC(N)c2ccco2)cc1

| bond | radicals formed | bond dissociation enthalpy (kJ/mol) |
| --- | --- | --- |
| C-H | Nc1ccc(CC(N)c2[c]cco2)cc1 + hydrogen atom ([H]) | 501.2 |
| C-H | Nc1ccc(CC(N)c2c[c]co2)cc1 + hydrogen atom ([H]) | 500.7 |
| C-H | Nc1ccc(CC(N)c2cc[c]o2)cc1 + hydrogen atom ([H]) | 499.8 |
| C-H | Nc1[c]cc(CC(N)c2ccco2)cc1 + hydrogen atom ([H]) | 472.9 |
| C-H | Nc1c[c]c(CC(N)c2ccco2)cc1 + hydrogen atom ([H]) | 472.0 |
| C-C | Nc1cc[c]cc1 + [CH2]C(N)c1ccco1 | 443.0 |
| C-C | N[CH]Cc1ccc(N)cc1 + [c]1ccco1 | 442.5 |
| C-N | amino radical ([NH2]) + NC(Cc1cc[c]cc1)c1ccco1 | 434.9 |
| N-H | [NH]C(Cc1ccc(N)cc1)c1ccco1 + hydrogen atom ([H]) | 426.3 |
| C-H | Nc1ccc([CH]C(N)c2ccco2)cc1 + hydrogen atom ([H]) | 379.4 |
| N-H | [NH]c1ccc(CC(N)c2ccco2)cc1 + hydrogen atom ([H]) | 377.1 |
| C-H | N[C](Cc1ccc(N)cc1)c1ccco1 + hydrogen atom ([H]) | 335.0 |
| C-N | Nc1ccc(C[CH]c2ccco2)cc1 + amino radical ([NH2]) | 308.7 |
| C-C | [CH2]c1ccc(N)cc1 + N[CH]c1ccco1 | 244.0 |